## Tautomers (calculated, gas phase, 298.15 K, machine-learned potential, ±0.015 eV)

tautomer A,tautomer B,ΔH (A to B) (eV),ΔG (A to B) (eV)
CC(=O)NCCN,CC(O)=NCCN,0.496,0.557
CC(=O)NCCN,C=C(O)NCCN,1.046,1.124
CC(=O)OCC(C)N,C=C(O)OCC(C)N,1.097,1.171
CC(=O)OCC(N)CO,C=C(O)OCC(N)CO,1.207,1.175